Reaction thermochemistry (computed, isolated molecules, 298.15 K, ±4 kJ/mol)

reaction	type	ΔH (kJ/mol)	ΔG (kJ/mol)	log10 K
C(#CC1CCCCCN1)c1ccccc1 + chlorine (ClCl) -> ClC1CCCC(C#Cc2ccccc2)NC1 + hydrogen chloride (Cl)	chlorination of a saturated carbon	-134.7	-130.8	22.9